Geometry (calculated, gas phase, Å, at the energy minimum):

C[Si](C)(C)[C@]1(/C=C/c2ccccc2)CCc2nn[nH]c21, C16H21N3Si:

Rotational constants (GHz): 0.501, 0.193, 0.163

41
C16H21N3Si
C 2.31 0.78 1.93
H -3.35 3.67 2.47
H -5.42 3.78 1.11
H -0.45 -2.45 1.25
H 2.06 -3.72 0.11
C -3.46 3.04 1.59
C -4.62 3.11 0.82
H -0.50 0.27 1.52
C -3.70 1.47 -0.68
N 0.55 -2.25 -3.41
H 1.47 1.89 -1.11
H 3.22 1.92 -0.94
H 1.20 -2.22 1.80
H 3.31 1.20 2.11
C -1.48 0.44 -0.32
H -1.54 0.10 -1.35
C 2.36 1.26 -1.10
C 0.58 -2.29 0.91
H -1.52 2.17 1.82
H 1.59 1.59 2.01
H 3.59 -1.81 -0.86
H 2.48 0.80 -2.08
N 0.40 -1.17 -2.59
C 0.59 -0.95 0.07
H 3.67 -1.97 0.90
H 0.22 -0.27 -3.01
C 0.51 -1.54 -1.30
C 0.74 -2.88 -1.36
C 1.00 -3.47 -0.01
H 0.42 -4.36 0.20
C -0.51 -0.03 0.48
N 0.77 -3.29 -2.65
H -3.80 0.85 -1.56
C -2.54 1.38 0.09
Si 2.26 -0.03 0.25
C 3.66 -1.25 0.08
H 2.11 0.07 2.73
H -5.63 2.37 -0.92
C -2.42 2.19 1.23
H 4.62 -0.73 0.08
C -4.73 2.32 -0.31

C[Si](C)(C)[C@]1(/C=C\c2ccccc2)CCc2nn[nH]c21, C16H21N3Si:

Rotational constants (GHz): 0.498, 0.284, 0.239

41
C16H21N3Si
C 3.25 0.19 2.44
H -4.01 0.09 -0.75
H -0.89 2.91 -2.20
H -2.29 0.25 1.56
C 2.87 -2.11 1.83
C -1.44 2.12 -0.22
H 1.48 1.37 2.76
C 1.50 -1.91 1.92
C 0.54 0.89 -0.44
C -1.23 0.15 1.33
N 2.60 1.02 -1.24
H -1.42 2.60 0.76
C 0.74 2.08 -1.09
H 0.81 -2.72 1.71
H -0.54 0.50 -3.26
H -2.20 1.10 -3.11
C -0.88 0.66 -0.03
H -3.54 -1.40 0.07
H -1.90 -0.51 -3.76
C 3.75 -1.06 2.09
N 1.71 0.24 -0.58
C -1.56 0.22 -3.01
C 0.98 -0.65 2.24
H -0.99 -0.74 3.19
H -2.48 2.13 -0.56
H -0.37 3.93 -0.87
H -0.70 -2.57 -0.26
C -0.73 -2.15 -1.27
H -3.94 -1.42 -1.64
H 4.82 -1.22 2.02
H 0.30 -2.03 -1.61
H 3.92 1.01 2.63
C -0.50 2.90 -1.18
C -3.46 -0.84 -0.86
C 1.87 0.39 2.52
N 2.00 2.13 -1.57
C -0.48 -0.42 2.28
H 3.25 -3.09 1.57
Si -1.67 -0.54 -1.31
H 2.03 -0.61 -0.16
H -1.21 -2.89 -1.92

C#C[C@H](OCCCO)[C@H](C(=O)O)c1cncnc1O, C12H14N2O5:

Rotational constants (GHz): 0.631, 0.282, 0.248

33
C12H14N2O5
O -0.26 -0.59 0.75
H -1.77 -2.23 -0.61
N 3.74 0.84 -0.08
C -1.20 2.76 0.96
C 0.19 0.50 -1.32
C -0.81 0.36 -0.16
H -1.76 -0.02 -0.54
C 3.95 2.08 -0.50
N 3.08 2.89 -1.08
H -0.32 -1.45 2.54
O -0.36 -1.80 -1.89
C -1.03 1.67 0.47
C -2.59 -2.45 1.17
O -2.66 -2.26 -0.23
H 1.15 2.98 -1.82
H -3.55 -2.87 1.46
C 1.88 2.35 -1.31
H -0.26 1.19 -2.03
C 2.53 0.34 -0.27
H 1.26 -1.60 -3.47
O 2.34 -0.91 0.17
H -2.69 -1.29 2.97
H -2.99 -0.37 1.51
O 1.24 -0.74 -3.03
C 1.53 1.06 -0.94
H -1.36 3.71 1.39
H -0.83 0.24 2.55
C 0.31 -0.82 -2.08
H -1.82 -3.18 1.43
C -2.36 -1.16 1.94
C -0.91 -0.71 2.02
H 1.39 -1.01 0.38
H 4.94 2.48 -0.33

C(=N\c1ccccc1/N=N/c1cccnc1)/[C@]12CCC[C@H]1CNC2, C19H21N5:

Rotational constants (GHz): 0.244, 0.230, 0.136

45
C19H21N5
H -0.87 -4.68 -0.61
C -0.81 1.23 0.42
C 2.56 2.70 0.79
H -1.03 2.21 2.79
H 2.81 2.94 1.83
C 1.08 2.94 0.53
H 3.42 -4.60 -0.39
H 0.88 2.95 -0.54
C 2.71 1.20 0.56
C 1.61 0.28 2.70
N 0.30 0.63 3.24
H 0.71 3.88 0.94
C 1.38 -2.25 -1.27
H 2.41 0.90 3.13
H -5.29 1.82 -2.71
C -3.38 1.83 -1.74
C 1.47 0.60 1.21
H 0.29 0.65 4.25
C -2.21 -0.28 -1.68
H -5.18 -0.59 -3.30
H 3.21 3.30 0.15
H 1.12 -0.29 0.69
C -3.26 -0.87 -2.39
H 1.30 -5.87 -0.11
C 0.38 1.73 1.16
H 3.63 0.78 0.96
N -1.11 -2.22 -1.37
C 1.28 -4.84 -0.44
N -1.22 1.74 -0.68
C 2.47 -4.13 -0.60
H 1.43 -1.23 -1.63
C -4.43 1.23 -2.42
C 0.01 1.93 2.65
N -1.02 -0.97 -1.35
H -1.32 0.38 0.88
C -2.27 1.09 -1.34
H -3.18 -1.92 -2.65
C 0.13 -2.86 -1.12
N 2.53 -2.86 -1.02
H -3.41 2.88 -1.50
C -4.37 -0.13 -2.75
H 0.64 2.73 3.06
H 2.70 1.00 -0.52
C 0.08 -4.19 -0.71
H 1.85 -0.77 2.89